Proton affinities, calculated (isolated molecules, 298.15 K, ±2 kJ/mol)

CC(=O)NCOC(=O)CCN:

{"ion_formed": "CC(=O)NCOC(=O)CC[NH3+]", "atom": "N", "proton_affinity_kj_per_mol": 977}
{"ion_formed": "CC(=[OH+])NCOC(=O)CCN", "atom": "O", "proton_affinity_kj_per_mol": 922}

CC(=O)NCOC(=O)CF:

{"ion_formed": "CC(=[OH+])NCOC(=O)CF", "atom": "O", "proton_affinity_kj_per_mol": 886}

CC(=O)NCOC(=O)CO:

{"ion_formed": "CC(=[OH+])NCOC(=O)CO", "atom": "O", "proton_affinity_kj_per_mol": 884}